Reaction enthalpies from bond strengths (calculated, gas phase, 298.15 K, bond dissociation enthalpies in kcal/mol, machine-learned potential, ±0.5 kcal/mol)

NCC(=O)NCCO + N → NCC(N)=O + NCCO: ΔH 5.9 kcal/mol
  broken: C-N in NCC(=O)NCCO 98.4, N-H in N 107.2
  formed: C-N in NCC(N)=O 99.4, N-H in NCCO 100.3

N#CCC=NCS + O → OCS + N#CCC=N: ΔH 7.9 kcal/mol
  broken: C-N in N#CCC=NCS 70.2, O-H in O 118.6
  formed: C-O in OCS 89.1, N-H in N#CCC=N 91.8